## Conformers of CCc1ccnc(NC(=O)[C@]23CCC[C@H](C)C[C@@H]2C[C@H]3OC)n1 (calculated, isolated molecules, atoms numbered as in the SMILES, hydrogens last, ±0.1 kcal/mol)

{"conformer": "1", "shape": "C1-C2-C3-C4 -113°; N6-C7-N8-C9 -157°; C7-N8-C9-O10 -3°; N8-C9-C11-C12 -11°; C19-C20-O21-C22 -80°", "delta_e_kcal_per_mol": 0.00}
{"conformer": "2", "shape": "C1-C2-C3-C4 -117°; N6-C7-N8-C9 162°; C7-N8-C9-O10 -1°; N8-C9-C11-C12 -21°; C19-C20-O21-C22 -81°", "delta_e_kcal_per_mol": 0.19}
{"conformer": "3", "shape": "C1-C2-C3-C4 90°; N6-C7-N8-C9 172°; C7-N8-C9-O10 161°; N8-C9-C11-C12 -49°; C19-C20-O21-C22 -81°", "delta_e_kcal_per_mol": 0.22}
{"conformer": "4", "shape": "C1-C2-C3-C4 -102°; N6-C7-N8-C9 10°; C7-N8-C9-O10 -1°; N8-C9-C11-C12 -25°; C19-C20-O21-C22 -81°", "delta_e_kcal_per_mol": 0.36}
{"conformer": "5", "shape": "C1-C2-C3-C4 -100°; N6-C7-N8-C9 -9°; C7-N8-C9-O10 1°; N8-C9-C11-C12 -25°; C19-C20-O21-C22 -81°", "delta_e_kcal_per_mol": 0.43}